**Calculated conformers of C#C/C=C/OCC(=C)c1ccc(C)cc1 (gas phase, atoms numbered as in the SMILES, hydrogens last, machine-learned potential, ±0.1 kcal/mol)**

| conformer | shape | relative energy (kcal/mol) |
| --- | --- | --- |
| 1 | C3-C4-O5-C6 -1°; C4-O5-C6-C7 -177°; O5-C6-C7-C8 -127°; C6-C7-C9-C10 28° | 0.00 |
| 2 | C3-C4-O5-C6 0°; C4-O5-C6-C7 179°; O5-C6-C7-C8 102°; C6-C7-C9-C10 25° | 0.09 |
| 3 | C3-C4-O5-C6 0°; C4-O5-C6-C7 -179°; O5-C6-C7-C8 -101°; C6-C7-C9-C10 153° | 0.11 |
| 4 | C3-C4-O5-C6 1°; C4-O5-C6-C7 71°; O5-C6-C7-C8 -141°; C6-C7-C9-C10 31° | 0.15 |
| 5 | C3-C4-O5-C6 0°; C4-O5-C6-C7 178°; O5-C6-C7-C8 -4°; C6-C7-C9-C10 -45° | 0.20 |